# Bond dissociation enthalpies of CSC1CN(C=O)CO1, calculated (isolated molecules, 298.15 K, from a machine-learned potential, ±2 kJ/mol)

bond: radicals formed; bond dissociation enthalpy (kJ/mol)
C-H: [CH2]SC1CN(C=O)CO1 + [H]; 397.6
C-H: CSC1CN([C]=O)CO1 + [H]; 394.6
C-H: CSC1CN(C=O)[CH]O1 + [H]; 388.4
C-H: CS[C]1CN(C=O)CO1 + [H]; 387.7
C-H: CSC1[CH]N(C=O)CO1 + [H]; 383.7
C-N: CSC1C[N]CO1 + [CH]=O; 364.9
C-S: [CH3] + O=CN1COC([S])C1; 318.4
C-S: C[S] + O=CN1C[CH]OC1; 296.5